Isomers, computed (isolated molecules, 298.15 K, ±1.1 kJ/mol)

C10H12N2O:

isomer                       enthalpy above the lowest of these (kJ/mol)
C(=N\[C@@H]1NCCO1)/c1ccccc1  0.0
C(=N/[C@@H]1NCCO1)/c1ccccc1  21.7

C3H8NO2P:

isomer                 enthalpy above the lowest of these (kJ/mol)
N[P@@H]CCC(=O)O        0.0
CC[P@@H]C[N+](=O)[O-]  342.0
CC(=O)O[P@@H]CN        30.4

C13H11NO3:

isomer                                      enthalpy above the lowest of these (kJ/mol)
N#Cc1ccc([C@@H](O)/C=C\C(=O)[C@H]2CO2)cc1   0.7
N#Cc1ccc([C@@H](O)/C=C/C(=O)[C@H]2CO2)cc1   1.1
N#Cc1ccc([C@@H](O)/C=C\C(=O)[C@@H]2CO2)cc1  0.0
N#Cc1ccc([C@@H](O)/C=C/C(=O)[C@@H]2CO2)cc1  1.9